## Geometry, calculated (isolated molecules, Å, at the energy minimum)

32
C12H16FNO2
C -2.26 1.24 0.43
H 2.84 1.42 -1.55
C 1.93 -0.42 -0.85
C -1.23 2.17 0.10
H -4.45 1.63 0.71
H 2.75 -3.85 1.47
H -2.33 -0.93 0.19
O 2.04 -3.22 1.32
H 0.52 1.50 1.11
C 0.07 1.45 0.11
H -3.82 3.99 0.15
H 1.67 -0.64 -1.89
H 1.12 -0.84 1.11
N -3.14 3.25 0.23
C 1.59 -3.35 -0.02
H 2.87 -0.91 -0.63
C 0.45 -2.38 -0.22
C 0.80 -0.93 0.06
H -0.62 -0.01 -1.24
C -1.79 3.41 -0.01
H -1.51 -0.38 1.65
C -3.44 1.94 0.50
O 1.05 1.87 -0.83
H -0.38 -2.68 0.43
C -0.37 0.01 -0.17
C -1.70 -0.15 0.60
H 2.40 -3.13 -0.72
H 0.09 -2.47 -1.25
C 2.18 1.08 -0.76
H -1.38 4.37 -0.25
H 1.25 -4.37 -0.22
F 2.84 1.34 0.45

Structure: OCC[C@H]1C[C@H](F)O[C@H]2c3c[nH]cc3C[C@H]12

32
C12H16FNO2
H 0.57 -1.44 -4.32
H -1.27 3.05 3.69
H -0.75 0.74 -1.63
H 0.84 2.16 3.28
H 2.11 1.22 0.87
C 0.07 -0.41 0.01
N -0.47 -3.03 -3.34
H 0.89 -0.20 2.62
C -0.06 1.55 3.37
C 1.17 1.70 0.57
H 1.10 2.66 1.09
C 0.11 0.08 -1.45
O 1.29 0.82 -1.70
C 1.25 1.98 -0.92
H -0.87 -0.26 2.60
F 2.40 2.66 -1.19
C -0.77 -2.10 -1.36
C -0.01 0.39 2.41
C 0.09 -1.78 -3.42
H -1.48 -4.17 -1.84
C -0.02 0.79 0.94
H -2.00 -1.08 0.10
H 0.41 2.61 -1.25
C -0.08 -1.19 -2.19
H -0.95 1.33 0.74
H 1.04 -0.90 0.17
H -0.11 1.17 4.40
C -1.00 -3.24 -2.08
C -1.00 -1.51 0.01
H -0.87 -2.22 0.83
O -1.21 2.32 3.07
H -0.45 -3.71 -4.07

Structure: OCC[C@H]1C[C@@H](F)O[C@H]2c3c[nH]cc3C[C@H]12

24
C7H14O2S
H 3.05 1.47 -1.23
H -2.60 -0.44 1.25
H 0.16 -2.41 -0.06
C -0.52 -1.58 0.16
S -0.66 0.94 1.43
C 0.29 -0.54 0.92
H -1.48 1.10 -0.83
H -1.45 -2.34 1.96
H -2.04 -3.07 0.47
H -1.35 2.66 -0.01
C 1.28 0.67 -1.11
O -2.86 -1.29 0.86
H 0.37 2.47 -1.81
H -0.87 -1.20 -0.80
H 1.12 2.61 -0.22
H 2.13 -1.00 -0.09
C 0.51 1.96 -0.86
C -0.84 1.72 -0.19
C 1.55 -0.11 0.17
O 2.49 0.93 -1.80
H 0.59 -0.97 1.88
H 2.17 0.51 0.82
H 0.70 0.05 -1.80
C -1.73 -2.13 0.92

Structure: OCC[C@H]1C[C@H](O)CCS1

40
C11H19F3N2O5
O 0.37 3.01 1.90
C -0.53 1.27 0.61
H -0.41 1.97 -0.23
H 1.37 -2.20 -0.35
O -1.14 -0.50 -1.69
O -3.08 -3.17 -0.69
O 2.78 -0.13 -0.45
N -0.67 2.02 1.87
H 0.79 2.09 3.72
N 1.90 3.82 3.33
H -2.67 1.14 0.80
F 4.73 0.73 -0.74
H -1.84 -0.36 1.13
F 3.31 0.89 -2.35
H -0.56 -2.80 -2.90
C 0.93 -1.47 -1.04
C -1.85 0.50 0.46
O 2.50 3.53 4.58
H 1.49 1.02 1.19
C 1.04 2.92 3.08
H 3.13 4.25 4.66
H 1.36 -1.65 -2.02
C -2.20 0.10 -0.97
H 1.09 0.63 -1.39
H -0.97 -1.77 -0.08
H -2.69 -4.00 -2.55
F 3.04 2.07 -0.59
C 3.44 0.87 -1.02
C -2.46 -3.10 -1.97
H -3.07 -0.56 -0.94
H -2.92 -2.26 -2.48
H -1.50 2.59 1.80
C 1.33 -0.08 -0.60
C -0.96 -2.90 -1.89
H -0.49 -3.77 -1.43
H -2.84 -4.00 -0.28
C -0.58 -1.66 -1.09
C 0.73 0.41 0.72
H -2.46 0.99 -1.54
H 0.54 -0.44 1.39

Structure: OCC[C@H]1C[C@H](OC(F)(F)F)C[C@H](NO/C=N/O)CCO1